Calculated positions (bohr) and forces (hartree/bohr, ±0.00018), a distorted molecule. Atoms in the order of the SMILES, hydrogens last

OC/C=C/B(O)O:

Energy above the relaxed shape: 0.2960 hartree

14
positions, forces
O -2.102 -3.665 -3.703 0.0073 0.0385 -0.0493
C -2.839 -2.982 -1.026 0.2498 0.6119 -0.2273
C -0.396 -1.534 -0.225 -0.1046 -0.0567 0.0101
C -0.741 0.633 0.827 0.0600 0.1379 0.0202
B 1.997 2.500 1.671 -0.0273 -0.1194 -0.0220
O 1.139 4.553 2.724 0.1128 0.0919 0.0328
O 4.406 1.259 1.594 -0.0462 0.0281 -0.0048
H -1.611 -2.167 -4.940 -0.0208 -0.0453 0.0562
H -3.191 -4.309 -0.717 -0.1573 -0.6311 0.1875
H -4.329 -1.797 -1.178 -0.0476 0.0396 0.0058
H 1.176 -2.658 -0.209 0.0444 -0.0170 -0.0014
H -2.349 2.147 0.794 0.0166 -0.0489 0.0002
H 3.252 5.603 3.157 -0.0969 -0.0344 -0.0120
H 5.707 2.203 2.398 0.0098 0.0049 0.0040